Bond dissociation enthalpies, calculated (gas phase, 298.15 K, machine-learned potential, ±2 kJ/mol):

O=COCCc1ccncc1

bond,radicals formed,bond dissociation enthalpy (kJ/mol)
C-C,[CH2]OC=O + [CH2]c1ccncc1,328.7
C-H,O=COC[CH]c1ccncc1 + [H],376.8
C-O,[O]C=O + [CH2]Cc1ccncc1,386.6
C-H,O=CO[CH]Cc1ccncc1 + [H],413.2
C-H,O=[C]OCCc1ccncc1 + [H],415.7
C-O,[CH]=O + [O]CCc1ccncc1,418.4
C-C,[CH2]COC=O + [c]1ccncc1,433.0
C-H,O=COCCc1c[c]ncc1 + [H],449.1
C-H,O=COCCc1[c]cncc1 + [H],473.5

CC(C)(C)c1cccc(F)c1C(=O)O

bond,radicals formed,bond dissociation enthalpy (kJ/mol)
C-C,[CH3] + C[C](C)c1cccc(F)c1C(=O)O,313.0
C-C,C[C](C)C + O=C(O)c1[c]cccc1F,397.1
C-C,CC(C)(C)c1[c]c(F)ccc1 + O=[C]O,412.5
C-H,[CH2]C(C)(C)c1cccc(F)c1C(=O)O + [H],426.6
C-O,CC(C)(C)c1cccc(F)c1[C]=O + [OH],442.5
O-H,CC(C)(C)c1cccc(F)c1C([O])=O + [H],452.8
C-H,CC(C)(C)c1[c]ccc(F)c1C(=O)O + [H],465.9
C-H,CC(C)(C)c1c[c]cc(F)c1C(=O)O + [H],472.3
C-H,CC(C)(C)c1cc[c]c(F)c1C(=O)O + [H],484.3
C-F,CC(C)(C)c1ccc[c]c1C(=O)O + [F],524.0